Enthalpies of isomers, calculated (isolated molecules, 298.15 K, from a machine-learned potential, ±0.013 eV)

**C11H20BN3O4S2**

{"isomer": "NC(=O)[C@]1(/C=N/O)CSC[C@H]2CCCS[C@@H]2N[C@H]1B(O)O", "enthalpy_above_the_lowest_of_these_ev": 0.000}
{"isomer": "NC(=O)[C@]1(/C=N/O)CSC[C@@H]2CCCS[C@H]2N[C@H]1B(O)O", "enthalpy_above_the_lowest_of_these_ev": 0.384}
{"isomer": "NC(=O)[C@]1(/C=N/O)CSC[C@@H]2CCCS[C@@H]2N[C@H]1B(O)O", "enthalpy_above_the_lowest_of_these_ev": 0.382}
{"isomer": "NC(=O)[C@]1(/C=N/O)CSC[C@H]2CCCS[C@H]2N[C@@H]1B(O)O", "enthalpy_above_the_lowest_of_these_ev": 0.333}

**C13H22O4S**

{"isomer": "CCS(=O)(=O)[C@H]1C[C@H]2CCC[C@H]2C[C@@H]1C(=O)OC", "enthalpy_above_the_lowest_of_these_ev": 0.018}
{"isomer": "CCS(=O)(=O)[C@H]1C[C@H]2CCC[C@H]2C[C@H]1C(=O)OC", "enthalpy_above_the_lowest_of_these_ev": 0.160}
{"isomer": "CCS(=O)(=O)[C@H]1C[C@@H]2CCC[C@H]2C[C@@H]1C(=O)OC", "enthalpy_above_the_lowest_of_these_ev": 0.060}
{"isomer": "CCS(=O)(=O)[C@H]1C[C@H]2CCC[C@@H]2C[C@@H]1C(=O)OC", "enthalpy_above_the_lowest_of_these_ev": 0.000}